Heats of reaction, calculated (gas phase, 298.15 K, machine-learned potential, ±0.7 kcal/mol)

| reaction | type | reaction enthalpy (kcal/mol) | ΔG (kcal/mol) |
| --- | --- | --- | --- |
| CC#Cc1ccc(C(C)C)[nH]1 + ClCl → CC#Cc1cc(Cl)c(C(C)C)[nH]1 + Cl | chlorination of the aromatic ring | -28.1 | -27.7 |
| CC#Cc1ccc(C(C)C)[nH]1 + O[N+](=O)[O-] → CC#Cc1cc([N+](=O)[O-])c(C(C)C)[nH]1 + O | nitration of the aromatic ring with nitric acid | -32.2 | -30.2 |
| CC#Cc1ccc(C(C)C)[nH]1 + [H][H] → CC=Cc1ccc(C(C)C)[nH]1 | hydrogenation of the C#C bond to C=C | -39.5 | -30.0 |
| CC#Cc1ccc(C(C)C)[nH]1 + O[N+](=O)[O-] → CC#Cc1[nH]c(C(C)C)cc1[N+](=O)[O-] + O | nitration of the aromatic ring with nitric acid | -30.1 | -28.6 |
| CC#Cc1ccc(C2CO2)[nH]1 + O[N+](=O)[O-] → CC#Cc1[nH]c(C2CO2)cc1[N+](=O)[O-] + O | nitration of the aromatic ring with nitric acid | -29.3 | -27.9 |
| CC#Cc1ccc(C2CO2)[nH]1 + O[N+](=O)[O-] → CC#Cc1cc([N+](=O)[O-])c(C2CO2)[nH]1 + O | nitration of the aromatic ring with nitric acid | -31.6 | -30.0 |
| CC#Cc1ccc(C2CO2)[nH]1 + ClCl → CC#Cc1ccc(C2OC2Cl)[nH]1 + Cl | chlorination of a saturated carbon | -30.4 | -29.6 |
| CC#Cc1ccc(C2CO2)[nH]1 + [H][H] → CC=Cc1ccc(C2CO2)[nH]1 | hydrogenation of the C#C bond to C=C | -39.8 | -30.2 |
| CC#Cc1ccc(CC)[nH]1 + ClCl → CCc1ccc(C#CCCl)[nH]1 + Cl | chlorination of a saturated carbon | -24.6 | -23.7 |
| CC#Cc1ccc(CC)[nH]1 + O[N+](=O)[O-] → CC#Cc1cc([N+](=O)[O-])c(CC)[nH]1 + O | nitration of the aromatic ring with nitric acid | -32.3 | -30.4 |
| CC#Cc1ccc(CC)[nH]1 + ClCl → CC#Cc1ccc(C(C)Cl)[nH]1 + Cl | chlorination of a saturated carbon | -31.0 | -30.0 |
| CC#Cc1ccc(CC)[nH]1 + ClCl → CC#Cc1[nH]c(CC)cc1Cl + Cl | chlorination of the aromatic ring | -27.7 | -27.3 |
| CC#Cc1ccc(CN)[nH]1 + ClCl → NCc1ccc(C#CCCl)[nH]1 + Cl | chlorination of a saturated carbon | -24.0 | -23.0 |
| CC#Cc1ccc(CN)[nH]1 + ClCl → CC#Cc1cc(Cl)c(CN)[nH]1 + Cl | chlorination of the aromatic ring | -28.0 | -27.7 |
| CC#Cc1ccc(CN)[nH]1 + ClCl → CC#Cc1[nH]c(CN)cc1Cl + Cl | chlorination of the aromatic ring | -27.7 | -27.3 |
| CC#Cc1ccc(CN)[nH]1 + [H][H] → CC=Cc1ccc(CN)[nH]1 | hydrogenation of the C#C bond to C=C | -39.7 | -30.1 |
| CC#Cc1ccc([N+](=O)[O-])[nH]1 + C → C#Cc1ccc([N+](=O)[O-])[nH]1 + CC | exchange of groups with methane | 8.2 | 8.4 |
| CC#Cc1ccc([N+](=O)[O-])[nH]1 + 3 [H][H] → CC#Cc1ccc(N)[nH]1 + 2 O | reduction of the nitro group with hydrogen | -106.3 | -103.9 |
| CC#Cc1ccc([N+](=O)[O-])[nH]1 + ClCl → CC#Cc1cc(Cl)c([N+](=O)[O-])[nH]1 + Cl | chlorination of the aromatic ring | -23.7 | -23.2 |
| CC#Cc1ccc([N+](=O)[O-])[nH]1 + [H][H] → CC=Cc1ccc([N+](=O)[O-])[nH]1 | hydrogenation of the C#C bond to C=C | -40.5 | -30.9 |
| CC#Cc1ccc([SiH3])[nH]1 + O[N+](=O)[O-] → CC#Cc1cc([N+](=O)[O-])c([SiH3])[nH]1 + O | nitration of the aromatic ring with nitric acid | -33.5 | -31.1 |
| CC#Cc1ccc([SiH3])[nH]1 + C → C#Cc1ccc([SiH3])[nH]1 + CC | exchange of groups with methane | 7.4 | 7.6 |
| CC#Cc1ccc([SiH3])[nH]1 + ClCl → [SiH3]c1ccc(C#CCCl)[nH]1 + Cl | chlorination of a saturated carbon | -24.1 | -23.2 |
| CC#Cc1ccc([SiH3])[nH]1 + ClCl → CC#Cc1[nH]c([SiH3])cc1Cl + Cl | chlorination of the aromatic ring | -27.3 | -26.9 |
| CC(=O)Cc1ccc(C(F)(F)F)[nH]1 + ClCl → O=C(CCl)Cc1ccc(C(F)(F)F)[nH]1 + Cl | chlorination of a saturated carbon | -24.1 | -23.3 |
| CC(=O)Cc1ccc(C(F)(F)F)[nH]1 + ClCl → CC(=O)Cc1[nH]c(C(F)(F)F)cc1Cl + Cl | chlorination of the aromatic ring | -27.8 | -27.3 |
| CC(=O)Cc1ccc(C(F)(F)F)[nH]1 + O[N+](=O)[O-] → CC(=O)Cc1[nH]c(C(F)(F)F)cc1[N+](=O)[O-] + O | nitration of the aromatic ring with nitric acid | -31.3 | -29.9 |
| CC(=O)Cc1ccc(C(F)(F)F)[nH]1 + CO → COC(C)(O)Cc1ccc(C(F)(F)F)[nH]1 | addition of methanol to the carbonyl group | -8.6 | 4.7 |
| CC(=O)Cc1ccc(CC(=O)O)[nH]1 + CN → CNC(=O)Cc1ccc(CC(C)=O)[nH]1 + O | condensation of the acid with methylamine | -7.6 | -6.9 |
| CC(=O)Cc1ccc(CC(=O)O)[nH]1 + C#N → CC(O)(C#N)Cc1ccc(CC(=O)O)[nH]1 | addition of hydrogen cyanide to the carbonyl group | -13.7 | -1.2 |
| CC(=O)Cc1ccc(CC(=O)O)[nH]1 + O[N+](=O)[O-] → CC(=O)Cc1[nH]c(CC(=O)O)cc1[N+](=O)[O-] + O | nitration of the aromatic ring with nitric acid | -33.5 | -31.8 |
| CC(=O)Cc1ccc(CC(=O)O)[nH]1 + ClCl → O=C(O)Cc1ccc(CC(=O)CCl)[nH]1 + Cl | chlorination of a saturated carbon | -24.9 | -23.9 |